Deprotonation enthalpies (calculated, isolated molecules, 298.15 K, from a machine-learned potential, ±2 kJ/mol)

**O=Cc1ccc2cc(C(=O)O)oc2c1**

ion formed: atom; deprotonation enthalpy (kJ/mol)
O=Cc1ccc2cc(C(=O)[O-])oc2c1: O; 1374

**O=Cc1ccc2cc(CO)oc2c1**

O=Cc1ccc2cc(C[O-])oc2c1: O; 1500